Reaction enthalpies from bond strengths (calculated, isolated molecules, 298.15 K, bond dissociation enthalpies in kcal/mol, machine-learned potential, ±0.5 kcal/mol)

C=CC(CC1CO1)C(=O)O + OO → O=C(O)O + C=CC(O)CC1CO1
Broken: C-C in C=CC(CC1CO1)C(=O)O 77.3, O-O in OO 50.1
Formed: C-O in O=C(O)O 111.2, C-O in C=CC(O)CC1CO1 82.5
ΔH = 127.4 - 193.7 = -66.3 kcal/mol